Bond dissociation enthalpy by substituent (computed, gas phase, 298.15 K, ±0.02 eV):

| substituent | molecule | product | bond dissociation enthalpy (eV) |
| --- | --- | --- | --- |
| methoxycarbonyl | COC(=O)c1cccc(F)c1 | COC(=O)c1[c]c(F)ccc1 + [H] | 5.042 |
| chloro | Fc1cccc(Cl)c1 | Fc1[c]c(Cl)ccc1 + [H] | 5.078 |
| acetyl | CC(=O)c1cccc(F)c1 | CC(=O)c1[c]c(F)ccc1 + [H] | 4.966 |
| acetamido | CC(=O)Nc1cccc(F)c1 | CC(=O)Nc1[c]c(F)ccc1 + [H] | 5.031 |
| carbamoyl | NC(=O)c1cccc(F)c1 | NC(=O)c1[c]c(F)ccc1 + [H] | 4.925 |
| fluoro | Fc1cccc(F)c1 | Fc1[c]c(F)ccc1 + [H] | 5.119 |
| benzyl | Fc1cccc(Cc2ccccc2)c1 | Fc1[c]c(Cc2ccccc2)ccc1 + [H] | 4.993 |
| bromo | Fc1cccc(Br)c1 | Fc1[c]c(Br)ccc1 + [H] | 5.055 |
| isopropyl | CC(C)c1cccc(F)c1 | CC(C)c1[c]c(F)ccc1 + [H] | 4.968 |
| trifluoromethyl | Fc1cccc(C(F)(F)F)c1 | Fc1[c]c(C(F)(F)F)ccc1 + [H] | 5.070 |
| phenyl | Fc1cccc(-c2ccccc2)c1 | Fc1[c]c(-c2ccccc2)ccc1 + [H] | 4.993 |
| methylsulfonyl | CS(=O)(=O)c1cccc(F)c1 | CS(=O)(=O)c1[c]c(F)ccc1 + [H] | 5.074 |
| H | Fc1ccccc1 | Fc1[c]cccc1 + [H] | 4.995 |
| dimethylamino | CN(C)c1cccc(F)c1 | CN(C)c1[c]c(F)ccc1 + [H] | 4.945 |
| hydroxy | Oc1cccc(F)c1 | Oc1[c]c(F)ccc1 + [H] | 5.034 |
| vinyl | C=Cc1cccc(F)c1 | C=Cc1[c]c(F)ccc1 + [H] | 4.973 |
| hydroxymethyl | OCc1cccc(F)c1 | OCc1[c]c(F)ccc1 + [H] | 4.993 |
| tert-butyl | CC(C)(C)c1cccc(F)c1 | CC(C)(C)c1[c]c(F)ccc1 + [H] | 4.938 |
| ethyl | CCc1cccc(F)c1 | CCc1[c]c(F)ccc1 + [H] | 4.989 |
| methoxy | COc1cccc(F)c1 | COc1[c]c(F)ccc1 + [H] | 5.004 |

| substituent | molecule | product | bond dissociation enthalpy (eV) |
| --- | --- | --- | --- |
| carboxy | CC(C)COC(=O)c1cccc(C(=O)O)c1 | CC(C)[CH]OC(=O)c1cccc(C(=O)O)c1 + [H] | 4.257 |
| methoxy | COc1cccc(C(=O)OCC(C)C)c1 | COc1cccc(C(=O)O[CH]C(C)C)c1 + [H] | 4.252 |
| acetoxy | CC(=O)Oc1cccc(C(=O)OCC(C)C)c1 | CC(=O)Oc1cccc(C(=O)O[CH]C(C)C)c1 + [H] | 4.258 |
| ethyl | CCc1cccc(C(=O)OCC(C)C)c1 | CCc1cccc(C(=O)O[CH]C(C)C)c1 + [H] | 4.252 |
| tert-butyl | CC(C)COC(=O)c1cccc(C(C)(C)C)c1 | CC(C)[CH]OC(=O)c1cccc(C(C)(C)C)c1 + [H] | 4.252 |
| mercapto | CC(C)COC(=O)c1cccc(S)c1 | CC(C)[CH]OC(=O)c1cccc(S)c1 + [H] | 4.260 |
| amino | CC(C)COC(=O)c1cccc(N)c1 | CC(C)[CH]OC(=O)c1cccc(N)c1 + [H] | 4.249 |
| nitro | CC(C)COC(=O)c1cccc([N+](=O)[O-])c1 | CC(C)[CH]OC(=O)c1cccc([N+](=O)[O-])c1 + [H] | 4.273 |
| acetyl | CC(=O)c1cccc(C(=O)OCC(C)C)c1 | CC(=O)c1cccc(C(=O)O[CH]C(C)C)c1 + [H] | 4.260 |
| trifluoromethyl | CC(C)COC(=O)c1cccc(C(F)(F)F)c1 | CC(C)[CH]OC(=O)c1cccc(C(F)(F)F)c1 + [H] | 4.269 |
| hydroxymethyl | CC(C)COC(=O)c1cccc(CO)c1 | CC(C)[CH]OC(=O)c1cccc(CO)c1 + [H] | 4.254 |
| methylsulfonyl | CC(C)COC(=O)c1cccc(S(C)(=O)=O)c1 | CC(C)[CH]OC(=O)c1cccc(S(C)(=O)=O)c1 + [H] | 4.264 |
| bromo | CC(C)COC(=O)c1cccc(Br)c1 | CC(C)[CH]OC(=O)c1cccc(Br)c1 + [H] | 4.259 |
| methoxycarbonyl | COC(=O)c1cccc(C(=O)OCC(C)C)c1 | COC(=O)c1cccc(C(=O)O[CH]C(C)C)c1 + [H] | 4.267 |
| cyclopropyl | CC(C)COC(=O)c1cccc(C2CC2)c1 | CC(C)[CH]OC(=O)c1cccc(C2CC2)c1 + [H] | 4.255 |
| carbamoyl | CC(C)COC(=O)c1cccc(C(N)=O)c1 | CC(C)[CH]OC(=O)c1cccc(C(N)=O)c1 + [H] | 4.263 |
| methylthio | CSc1cccc(C(=O)OCC(C)C)c1 | CSc1cccc(C(=O)O[CH]C(C)C)c1 + [H] | 4.276 |
| cyano | CC(C)COC(=O)c1cccc(C#N)c1 | CC(C)[CH]OC(=O)c1cccc(C#N)c1 + [H] | 4.268 |
| acetamido | CC(=O)Nc1cccc(C(=O)OCC(C)C)c1 | CC(=O)Nc1cccc(C(=O)O[CH]C(C)C)c1 + [H] | 4.256 |
| vinyl | C=Cc1cccc(C(=O)OCC(C)C)c1 | C=Cc1cccc(C(=O)O[CH]C(C)C)c1 + [H] | 4.255 |

| substituent | molecule | product | bond dissociation enthalpy (eV) |
| --- | --- | --- | --- |
| acetyl | CC(=O)N1CCC(Br)CC1 | CC(=O)N1[CH]CC(Br)CC1 + [H] | 4.016 |
| vinyl | C=CN1CCC(Br)CC1 | C=CN1[CH]CC(Br)CC1 + [H] | 4.010 |
| ethynyl | C#CN1CCC(Br)CC1 | C#CN1[CH]CC(Br)CC1 + [H] | 4.052 |
| fluoro | FN1CCC(Br)CC1 | FN1[CH]CC(Br)CC1 + [H] | 4.175 |
| nitro | O=[N+]([O-])N1CCC(Br)CC1 | O=[N+]([O-])N1[CH]CC(Br)CC1 + [H] | 4.093 |
| trifluoromethyl | FC(F)(F)N1CCC(Br)CC1 | FC(F)(F)N1[CH]CC(Br)CC1 + [H] | 4.131 |
| formyl | O=CN1CCC(Br)CC1 | O=CN1[CH]CC(Br)CC1 + [H] | 4.068 |
| carboxy | O=C(O)N1CCC(Br)CC1 | O=C(O)N1[CH]CC(Br)CC1 + [H] | 4.113 |
| methylsulfonyl | CS(=O)(=O)N1CCC(Br)CC1 | CS(=O)(=O)N1[CH]CC(Br)CC1 + [H] | 4.195 |
| amino | NN1CCC(Br)CC1 | NN1[CH]CC(Br)CC1 + [H] | 4.031 |
| acetamido | CC(=O)NN1CCC(Br)CC1 | CC(=O)NN1[CH]CC(Br)CC1 + [H] | 4.075 |
| methoxycarbonyl | COC(=O)N1CCC(Br)CC1 | COC(=O)N1[CH]CC(Br)CC1 + [H] | 4.063 |
| ethyl | CCN1CCC(Br)CC1 | CCN1[CH]CC(Br)CC1 + [H] | 3.974 |
| methyl | CN1CCC(Br)CC1 | CN1[CH]CC(Br)CC1 + [H] | 3.991 |
| cyclopropyl | BrC1CCN(C2CC2)CC1 | BrC1C[CH]N(C2CC2)CC1 + [H] | 4.044 |
| hydroxy | ON1CCC(Br)CC1 | ON1[CH]CC(Br)CC1 + [H] | 4.119 |
| cyano | N#CN1CCC(Br)CC1 | N#CN1[CH]CC(Br)CC1 + [H] | 4.120 |
| phenyl | BrC1CCN(c2ccccc2)CC1 | BrC1C[CH]N(c2ccccc2)CC1 + [H] | 3.944 |
| methoxy | CON1CCC(Br)CC1 | CON1[CH]CC(Br)CC1 + [H] | 4.121 |
| benzyl | BrC1CCN(Cc2ccccc2)CC1 | BrC1C[CH]N(Cc2ccccc2)CC1 + [H] | 3.997 |